Conformers of ClC/C=C(\c1ccc(Cl)cc1)C1CC1, calculated (isolated molecules, atoms numbered as in the SMILES, hydrogens last, machine-learned potential, ±0.1 kcal/mol):

conformer: shape | ΔE (kcal/mol)
- 1: Cl1-C2-C3-C4 108°; C3-C4-C5-C6 129°; C3-C4-C12-C13 30° | 0.00
- 2: Cl1-C2-C3-C4 -121°; C3-C4-C5-C6 118°; C3-C4-C12-C13 95° | 1.12
- 3: Cl1-C2-C3-C4 -116°; C3-C4-C5-C6 -71°; C3-C4-C12-C13 93° | 1.16